Isomers (calculated, isolated molecules, 298.15 K):

C15H22BrN5O2 (±0.3 kcal/mol):

| isomer | enthalpy above the lowest of these (kcal/mol) |
| --- | --- |
| CN(C)[C@@H]1CC[C@@H]2[C@H](OC(=O)c3cncc(Br)c3)N[C@]2(CN)N1 | 2.1 |
| CN(C)[C@@H]1CC[C@@H]2[C@@H](OC(=O)c3cncc(Br)c3)N[C@@]2(CN)N1 | 17.5 |
| CN(C)[C@@H]1CC[C@H]2[C@@H](OC(=O)c3cncc(Br)c3)N[C@@]2(CN)N1 | 0.0 |
| CN(C)[C@@H]1CC[C@@H]2[C@@H](OC(=O)c3cncc(Br)c3)N[C@]2(CN)N1 | 3.0 |

C11H11NO4 (±0.7 kcal/mol):

| isomer | enthalpy above the lowest of these (kcal/mol) |
| --- | --- |
| CC(=O)OCC(=O)c1cccc(C(N)=O)c1 | 7.1 |
| COC(=O)[C@@H](C=O)NC(=O)c1ccccc1 | 22.0 |
| CC(=O)NCC(=O)c1cccc(C(=O)O)c1 | 0.0 |
| COc1ccc(C(=O)CC(=O)C(N)=O)cc1 | 27.2 |
| CC(=O)Nc1cccc(C(=O)CC(=O)O)c1 | 2.2 |
| CC(=O)Oc1cccc(C(=O)CC(N)=O)c1 | 7.3 |
| CC(=O)[C@@H](NC(=O)c1ccccc1)C(=O)O | 1.9 |
| CC(C)C(=O)C(=O)c1ccc([N+](=O)[O-])cc1 | 93.5 |
| CC(=O)O[C@@H](C=O)NC(=O)c1ccccc1 | 16.4 |
| COc1ccc(C(=O)C(=O)NC(C)=O)cc1 | 21.9 |
| COC(=O)c1cccc(C(=O)CC(N)=O)c1 | 7.0 |
| COC(=O)CC(=O)c1cccc(C(N)=O)c1 | 8.5 |

C4H8N4O4 (±0.5 kcal/mol):

| isomer | enthalpy above the lowest of these (kcal/mol) |
| --- | --- |
| O=[N+]([O-])N1CCN([N+](=O)[O-])CC1 | 119.9 |
| NC(=O)CNC(=O)NC[N+](=O)[O-] | 0.0 |
| NC(=O)CNC(=O)[C@@H](N)[N+](=O)[O-] | 6.0 |
| NC(=O)[C@@H](N)C(=O)NC[N+](=O)[O-] | 1.9 |

C9H6F3NS (±0.6 kcal/mol):

| isomer | enthalpy above the lowest of these (kcal/mol) |
| --- | --- |
| CSc1cccc(C#N)c1C(F)(F)F | 20.2 |
| FC(F)(F)c1cc2cccc(S)c2[nH]1 | 0.8 |
| FC(F)(F)c1ccc2c(S)c[nH]c2c1 | 0.0 |
| FC(F)(F)c1c[nH]c2cc(S)ccc12 | 0.3 |

C12H14N2O (±0.2 kcal/mol):

| isomer | enthalpy above the lowest of these (kcal/mol) |
| --- | --- |
| Cc1ccc([C@@](N)(C#N)C[C@H]2CO2)cc1 | 0.0 |
| Cc1ccc([C@@](N)(C#N)C[C@@H]2CO2)cc1 | 0.8 |

C12H15ClFN3O2S (±0.9 kcal/mol):

| isomer | enthalpy above the lowest of these (kcal/mol) |
| --- | --- |
| COC(=O)[C@@H]1CC[C@@H](F)[C@@]1(Sc1ccnnc1)[C@H](N)Cl | 4.3 |
| C=C[C@@H]1C[C@H](NS(=O)(=O)c2ncc(Cl)cc2N)C[C@@H]1F | 0.0 |

C9H18N2O (±0.5 kcal/mol):

| isomer | enthalpy above the lowest of these (kcal/mol) |
| --- | --- |
| CC(C)[C@@H](N)C(=O)NCC1CC1 | 6.4 |
| C=CCNC(=O)[C@@H](N)C(C)(C)C | 0.0 |
| CN(C)[C@@H]1NC(=O)[C@H]1C(C)(C)C | 7.9 |
| CC(C)(C)[C@@](N)(C#N)CCCO | 5.4 |
| CN(C)[C@@H]1CC[C@H]2CCO[C@H]2N1 | 14.5 |

C6H8N2O3 (±0.2 kcal/mol):

| isomer | enthalpy above the lowest of these (kcal/mol) |
| --- | --- |
| NC(=O)/C=C\C(=O)CC(N)=O | 2.5 |
| NC(=O)/C=C/C(=O)CC(N)=O | 0.0 |